## Electron affinities of radicals, computed (isolated molecules, 298.15 K, machine-learned potential, ±2 kJ/mol)

{"radical": "[CH2]C(=O)N(C)CC(C)C", "anion": "[CH2-]C(=O)N(C)CC(C)C", "electron_affinity_kj_per_mol": 155}